Enthalpies of homolysis, calculated (gas phase, 298.15 K, ±2 kJ/mol)

CC(C)CS(=O)(=O)NCN(C)C

bond: radicals formed, enthalpy of homolysis (kJ/mol)
C-C: methyl radical ([CH3]) + C[CH]CS(=O)(=O)NCN(C)C, 359.7
C-C: isopropyl radical (C[CH]C) + [CH2]S(=O)(=O)NCN(C)C, 377.2
C-S: [CH2]C(C)C + CN(C)CN[S](=O)=O, 310.3
N-S: CC(C)C[S](=O)=O + CN(C)C[NH], 309.6
C-N: CC(C)CS([NH])(=O)=O + [CH2]N(C)C, 346.1
C-N: [CH2]NS(=O)(=O)CC(C)C + C[N]C, 324.1
C-N: C[N]CNS(=O)(=O)CC(C)C + methyl radical ([CH3]), 337.7
C-H: [CH2]C(C)CS(=O)(=O)NCN(C)C + hydrogen atom ([H]), 426.3
C-H: C[C](C)CS(=O)(=O)NCN(C)C + hydrogen atom ([H]), 393.0
C-H: CC(C)[CH]S(=O)(=O)NCN(C)C + hydrogen atom ([H]), 414.8
N-H: CC(C)CS(=O)(=O)[N]CN(C)C + hydrogen atom ([H]), 425.2
C-H: CC(C)CS(=O)(=O)N[CH]N(C)C + hydrogen atom ([H]), 388.5
C-H: [CH2]N(C)CNS(=O)(=O)CC(C)C + hydrogen atom ([H]), 384.4

CSc1ccc2cccc(CN)c2c1

C-S: methyl radical ([CH3]) + NCc1cccc2ccc([S])cc12, 281.4
C-S: C[S] + NCc1cccc2cc[c]cc12, 366.1
C-C: CSc1ccc2ccc[c]c2c1 + [CH2]N, 399.8
C-N: [CH2]c1cccc2ccc(SC)cc12 + amino radical ([NH2]), 302.2
C-H: [CH2]Sc1ccc2cccc(CN)c2c1 + hydrogen atom ([H]), 393.4
C-H: CSc1[c]cc2cccc(CN)c2c1 + hydrogen atom ([H]), 474.0
C-H: CSc1c[c]c2cccc(CN)c2c1 + hydrogen atom ([H]), 472.4
C-H: CSc1ccc2[c]ccc(CN)c2c1 + hydrogen atom ([H]), 473.2
C-H: CSc1ccc2c[c]cc(CN)c2c1 + hydrogen atom ([H]), 472.3
C-H: CSc1ccc2cc[c]c(CN)c2c1 + hydrogen atom ([H]), 470.5
C-H: CSc1ccc2cccc([CH]N)c2c1 + hydrogen atom ([H]), 338.3
N-H: CSc1ccc2cccc(C[NH])c2c1 + hydrogen atom ([H]), 417.4
C-H: CSc1[c]c2c(CN)cccc2cc1 + hydrogen atom ([H]), 469.6